# Computed bond dissociation enthalpy by substituent (gas phase, 298.15 K, machine-learned potential, ±0.5 kcal/mol)

substituent	molecule	product	bond dissociation enthalpy (kcal/mol)
methylthio	CSCCCCCN	[CH2]CSC + [CH2]CCN	87.8
tert-butyl	CC(C)(C)CCCCCN	[CH2]CC(C)(C)C + [CH2]CCN	87.9
ethynyl	C#CCCCCCN	C#CC[CH2] + [CH2]CCN	89.9
aminomethyl	NCCCCCCN	[CH2]CCN + [CH2]CCN	88.6
ethyl	CCCCCCCN	[CH2]CCC + [CH2]CCN	88.6
formyl	NCCCCCC=O	[CH2]CCN + [CH2]CC=O	88.6
bromo	NCCCCCBr	[CH2]CCN + [CH2]CBr	86.9
acetoxy	CC(=O)OCCCCCN	[CH2]COC(C)=O + [CH2]CCN	89.9

substituent	molecule	product	bond dissociation enthalpy (kcal/mol)
2-thienyl	CS(=O)CCc1cccs1	[CH2]S(C)=O + [CH2]c1cccs1	75.7
2-oxopropyl	CC(=O)CCCS(C)=O	[CH2]CC(C)=O + [CH2]S(C)=O	91.5
aminomethyl	CS(=O)CCCN	[CH2]S(C)=O + [CH2]CN	91.3
methylthio	CSCCS(C)=O	[CH2]SC + [CH2]S(C)=O	81.8
4-methylphenyl	Cc1ccc(CCS(C)=O)cc1	[CH2]c1ccc(C)cc1 + [CH2]S(C)=O	78.1
bromo	CS(=O)CCBr	[CH2]S(C)=O + [CH2]Br	88.8
fluoro	CS(=O)CCF	[CH2]S(C)=O + [CH2]F	91.1
trimethylsilyl	CS(=O)CC[Si](C)(C)C	[CH2]S(C)=O + [CH2][Si](C)(C)C	87.9

substituent	molecule	product	bond dissociation enthalpy (kcal/mol)
methyl	CCCCCCOC(C)=O	CCCC[CH]COC(C)=O + [H]	99.8
acetoxy	CC(=O)OCCCCCOC(C)=O	CC(=O)OC[CH]CCCOC(C)=O + [H]	98.2
bromo	CC(=O)OCCCCCBr	CC(=O)OC[CH]CCCBr + [H]	99.7
phenyl	CC(=O)OCCCCCc1ccccc1	CC(=O)OC[CH]CCCc1ccccc1 + [H]	99.1
carbamoyl	CC(=O)OCCCCCC(N)=O	CC(=O)OC[CH]CCCC(N)=O + [H]	96.5
cyano	CC(=O)OCCCCCC#N	CC(=O)OC[CH]CCCC#N + [H]	97.6
acetamido	CC(=O)NCCCCCOC(C)=O	CC(=O)NCCC[CH]COC(C)=O + [H]	97.6
hydroxymethyl	CC(=O)OCCCCCCO	CC(=O)OC[CH]CCCCO + [H]	97.0